**Reaction enthalpies from bond strengths (computed, gas phase, 298.15 K, bond dissociation enthalpies in kcal/mol, ±0.7 kcal/mol)**

Cc1cnc(CC2(OC(F)(F)F)CNCC3CCCCC32)nc1 + C (methane) → CC1(OC(F)(F)F)CNCC2CCCCC21 + Cc1cnc(C)nc1; broken C-C in Cc1cnc(CC2(OC(F)(F)F)CNCC3CCCCC32)nc1 75.5, C-H in C (methane) 104.7; formed C-C in CC1(OC(F)(F)F)CNCC2CCCCC21 90.1, C-H in Cc1cnc(C)nc1 92.1; ΔH 180.2 - 182.2 = -2.0 kcal/mol

Cc1cnc(Cl)cc1Cl + BrBr (bromine) → Clc1cc(Cl)c(Br)cn1 + CBr (bromomethane); broken C-C in Cc1cnc(Cl)cc1Cl 107.9, Br-Br in BrBr (bromine) 46.0; formed C-Br in Clc1cc(Cl)c(Br)cn1 82.2, C-Br in CBr (bromomethane) 70.2; ΔH 153.9 - 152.4 = 1.5 kcal/mol